Proton affinities, calculated (gas phase, 298.15 K, ±2 kJ/mol):

**CSc1ccc2nc(Br)[nH]c2c1**

{"ion_formed": "CSc1ccc2[nH+]c(Br)[nH]c2c1", "atom": "N", "proton_affinity_kj_per_mol": 941}
{"ion_formed": "C[SH+]c1ccc2nc(Br)[nH]c2c1", "atom": "S", "proton_affinity_kj_per_mol": 850}

**C#CCCC(O)=CNC(C)=O**

{"ion_formed": "C#CCCC(O)=CNC(C)=[OH+]", "atom": "O", "proton_affinity_kj_per_mol": 919}

**CC(=O)NC(N)C(=O)OCCN**

{"ion_formed": "CC(=O)NC(N)C(=O)OCC[NH3+]", "atom": "N", "proton_affinity_kj_per_mol": 991}
{"ion_formed": "CC(=O)NC([NH3+])C(=O)OCCN", "atom": "N", "proton_affinity_kj_per_mol": 961}
{"ion_formed": "CC(=[OH+])NC(N)C(=O)OCCN", "atom": "O", "proton_affinity_kj_per_mol": 953}

**CC(=O)Oc1ccc2cccc(CN)c2c1**

{"ion_formed": "CC(=O)Oc1ccc2cccc(C[NH3+])c2c1", "atom": "N", "proton_affinity_kj_per_mol": 963}
{"ion_formed": "CC(=[OH+])Oc1ccc2cccc(CN)c2c1", "atom": "O", "proton_affinity_kj_per_mol": 847}
{"ion_formed": "CC(=O)[OH+]c1ccc2cccc(CN)c2c1", "atom": "O", "proton_affinity_kj_per_mol": 785}

**C=COCOC(C)=O**

{"ion_formed": "C=COC[OH+]C(C)=O", "atom": "O", "proton_affinity_kj_per_mol": 751}

**CC(=O)C1CCC(=O)C(C(C)=O)C1**

{"ion_formed": "CC(=O)C1CCC(=[OH+])C(C(C)=O)C1", "atom": "O", "proton_affinity_kj_per_mol": 894}
{"ion_formed": "CC(=O)C1CCC(=O)C(C(C)=[OH+])C1", "atom": "O", "proton_affinity_kj_per_mol": 893}
{"ion_formed": "CC(=O)C1CC(C(C)=[OH+])CCC1=O", "atom": "O", "proton_affinity_kj_per_mol": 848}

**O=C(O)n1ccc(C=NO)c1S**

{"ion_formed": "O=C(O)n1ccc(C=[NH+]O)c1S", "atom": "N", "proton_affinity_kj_per_mol": 903}
{"ion_formed": "ON=Cc1ccn(C(O)=[OH+])c1S", "atom": "O", "proton_affinity_kj_per_mol": 825}
{"ion_formed": "O=C(O)n1ccc(C=N[OH2+])c1S", "atom": "O", "proton_affinity_kj_per_mol": 804}
{"ion_formed": "O=C(O)n1ccc(C=NO)c1[SH2+]", "atom": "S", "proton_affinity_kj_per_mol": 802}

**C#CC1C=COC=C1**

{"ion_formed": "C#CC1C=C[OH+]C=C1", "atom": "O", "proton_affinity_kj_per_mol": 734}